# Computed conformers (gas phase, atoms numbered as in the SMILES, hydrogens last, ±0.1 kcal/mol)

## O=C[C@@H]1CC[C@@H]2[C@@H](CCC[C@H]2NC(=O)Nc2ccccc2)C1

conformer: shape | relative energy (kcal/mol)
1: O1-C2-C3-C4 6°; C10-C11-N12-C13 -129°; C11-N12-C13-O14 6°; N12-C13-N15-C16 -176°; C13-N15-C16-C17 -20° | 0.00
2: O1-C2-C3-C4 121°; C10-C11-N12-C13 -139°; C11-N12-C13-O14 8°; N12-C13-N15-C16 -177°; C13-N15-C16-C17 161° | 0.90
3: O1-C2-C3-C4 2°; C10-C11-N12-C13 72°; C11-N12-C13-O14 -7°; N12-C13-N15-C16 -180°; C13-N15-C16-C17 -172° | 1.23
4: O1-C2-C3-C4 124°; C10-C11-N12-C13 -145°; C11-N12-C13-O14 -144°; N12-C13-N15-C16 -174°; C13-N15-C16-C17 -180° | 1.67
5: O1-C2-C3-C4 5°; C10-C11-N12-C13 68°; C11-N12-C13-O14 -9°; N12-C13-N15-C16 175°; C13-N15-C16-C17 -162° | 1.86

## O=C[C@@H]1CC[C@@H]2[C@H](CCC[C@@H]2NC(=O)Nc2ccccc2)C1

1: O1-C2-C3-C4 123°; C10-C11-N12-C13 132°; C11-N12-C13-O14 1°; N12-C13-N15-C16 5°; C13-N15-C16-C17 125°; C2 on C3 equatorial; C11 on C6 equatorial; C8 on C7 equatorial; C5 on C6 equatorial; C22 on C7 equatorial; N12 on C11 axial | 0.00
2: O1-C2-C3-C4 125°; C10-C11-N12-C13 81°; C11-N12-C13-O14 5°; N12-C13-N15-C16 -11°; C13-N15-C16-C17 -117°; C2 on C3 equatorial; C11 on C6 equatorial; C8 on C7 equatorial; C5 on C6 equatorial; C22 on C7 equatorial; N12 on C11 axial | 0.50
3: O1-C2-C3-C4 122°; C10-C11-N12-C13 78°; C11-N12-C13-O14 10°; N12-C13-N15-C16 -176°; C13-N15-C16-C17 -18°; C2 on C3 equatorial; C11 on C6 equatorial; C8 on C7 equatorial; C5 on C6 equatorial; C22 on C7 equatorial; N12 on C11 axial | 1.23
4: O1-C2-C3-C4 2°; C10-C11-N12-C13 142°; C11-N12-C13-O14 -8°; N12-C13-N15-C16 178°; C13-N15-C16-C17 15°; C2 on C3 equatorial; C11 on C6 equatorial; C8 on C7 equatorial; C5 on C6 equatorial; C22 on C7 equatorial; N12 on C11 axial | 1.26
5: O1-C2-C3-C4 3°; C10-C11-N12-C13 140°; C11-N12-C13-O14 -7°; N12-C13-N15-C16 175°; C13-N15-C16-C17 24°; C2 on C3 equatorial; C11 on C6 equatorial; C8 on C7 equatorial; C5 on C6 equatorial; C22 on C7 equatorial; N12 on C11 axial | 1.29

## O=C[C@@H]1CC[C@H]2[C@@H](CCC[C@@H]2NC(=O)Nc2ccccc2)C1

1: O1-C2-C3-C4 134°; C10-C11-N12-C13 80°; C11-N12-C13-O14 13°; N12-C13-N15-C16 -177°; C13-N15-C16-C17 171°; C2 on C3 axial; C11 on C6 equatorial; C8 on C7 equatorial; C5 on C6 equatorial; C22 on C7 equatorial; N12 on C11 equatorial | 0.00
2: O1-C2-C3-C4 134°; C10-C11-N12-C13 103°; C11-N12-C13-O14 12°; N12-C13-N15-C16 -177°; C13-N15-C16-C17 172°; C2 on C3 axial; C11 on C6 equatorial; C8 on C7 equatorial; C5 on C6 equatorial; C22 on C7 equatorial; N12 on C11 equatorial | 0.12
3: O1-C2-C3-C4 -10°; C10-C11-N12-C13 118°; C11-N12-C13-O14 3°; N12-C13-N15-C16 9°; C13-N15-C16-C17 -60°; C2 on C3 axial; C11 on C6 equatorial; C8 on C7 equatorial; C5 on C6 equatorial; C22 on C7 equatorial; N12 on C11 equatorial | 0.19
4: O1-C2-C3-C4 131°; C10-C11-N12-C13 155°; C11-N12-C13-O14 150°; N12-C13-N15-C16 176°; C13-N15-C16-C17 175°; C2 on C3 axial; C11 on C6 equatorial; C8 on C7 equatorial; C5 on C6 equatorial; C22 on C7 equatorial; N12 on C11 equatorial | 0.89
5: O1-C2-C3-C4 -6°; C10-C11-N12-C13 66°; C11-N12-C13-O14 -159°; N12-C13-N15-C16 180°; C13-N15-C16-C17 176°; C2 on C3 axial; C11 on C6 equatorial; C8 on C7 equatorial; C5 on C6 equatorial; C22 on C7 equatorial; N12 on C11 equatorial | 1.31